Deprotonation enthalpies (calculated, gas phase, 298.15 K, ±2 kJ/mol)

CC(C)CSC(=O)CC1CCC1:

ion formed: atom, deprotonation enthalpy (kJ/mol)
CC(C)CSC(=O)[CH-]C1CCC1: C, 1496

CCC(=O)SCc1ccc(C#N)cc1:

C[CH-]C(=O)SCc1ccc(C#N)cc1: C, 1465